# Conformers (calculated, isolated molecules, atoms numbered as in the SMILES, hydrogens last, from a machine-learned potential, ±0.4 kJ/mol)

## O/N=C/OB(O)c1nnns1

conformer: shape, ΔE (kJ/mol)
- 1: H12-O1-N2-C3 -179°; N2-C3-O4-B5 -179°; C3-O4-B5-O6 0°; O4-B5-O6-H14 180°; O4-B5-C7-N8 180°, 0.00
- 2: H12-O1-N2-C3 -180°; N2-C3-O4-B5 180°; C3-O4-B5-O6 -180°; O4-B5-O6-H14 0°; O4-B5-C7-N8 0°, 10.60
- 3: H12-O1-N2-C3 179°; N2-C3-O4-B5 55°; C3-O4-B5-O6 -160°; O4-B5-O6-H14 5°; O4-B5-C7-N8 23°, 14.46
- 4: H12-O1-N2-C3 -180°; N2-C3-O4-B5 173°; C3-O4-B5-O6 -3°; O4-B5-O6-H14 176°; O4-B5-C7-N8 -41°, 27.05

## O/N=C\OB(O)c1nnns1

- 1: H12-O1-N2-C3 180°; N2-C3-O4-B5 178°; C3-O4-B5-O6 0°; O4-B5-O6-H14 180°; O4-B5-C7-N8 180°, 0.00
- 2: H12-O1-N2-C3 -178°; N2-C3-O4-B5 63°; C3-O4-B5-O6 18°; O4-B5-O6-H14 178°; O4-B5-C7-N8 -176°, 3.43
- 3: H12-O1-N2-C3 177°; N2-C3-O4-B5 -50°; C3-O4-B5-O6 152°; O4-B5-O6-H14 -7°; O4-B5-C7-N8 -17°, 8.38
- 4: H12-O1-N2-C3 -176°; N2-C3-O4-B5 -48°; C3-O4-B5-O6 8°; O4-B5-O6-H14 17°; O4-B5-C7-N8 -178°; hydrogen bond O6-H···O1 1.89 Å, 15.01
- 5: H12-O1-N2-C3 -180°; N2-C3-O4-B5 -52°; C3-O4-B5-O6 158°; O4-B5-O6-H14 172°; O4-B5-C7-N8 -35°, 20.20

## O/N=C/OB(O)c1nnoc1C(F)F

- 1: H15-O1-N2-C3 179°; N2-C3-O4-B5 178°; C3-O4-B5-O6 0°; O4-B5-O6-H17 -180°; O4-B5-C7-N8 179°, 0.00
- 2: H15-O1-N2-C3 180°; N2-C3-O4-B5 50°; C3-O4-B5-O6 -157°; O4-B5-O6-H17 6°; O4-B5-C7-N8 12°, 12.19
- 3: H15-O1-N2-C3 -180°; N2-C3-O4-B5 176°; C3-O4-B5-O6 -1°; O4-B5-O6-H17 -177°; O4-B5-C7-N8 6°, 14.00
- 4: H15-O1-N2-C3 -179°; N2-C3-O4-B5 48°; C3-O4-B5-O6 -158°; O4-B5-O6-H17 7°; O4-B5-C7-N8 20°, 19.74

## O/N=C\OB(O)c1nnoc1C(F)F

- 1: H15-O1-N2-C3 180°; N2-C3-O4-B5 -179°; C3-O4-B5-O6 0°; O4-B5-O6-H17 180°; O4-B5-C7-N8 -180°, 0.00
- 2: H15-O1-N2-C3 -178°; N2-C3-O4-B5 48°; C3-O4-B5-O6 -149°; O4-B5-O6-H17 8°; O4-B5-C7-N8 6°, 10.80
- 3: H15-O1-N2-C3 0°; N2-C3-O4-B5 179°; C3-O4-B5-O6 0°; O4-B5-O6-H17 -180°; O4-B5-C7-N8 179°, 15.12
- 4: H15-O1-N2-C3 177°; N2-C3-O4-B5 50°; C3-O4-B5-O6 -12°; O4-B5-O6-H17 -16°; O4-B5-C7-N8 173°; hydrogen bond O6-H···O1 1.87 Å, 18.02
- 5: H15-O1-N2-C3 178°; N2-C3-O4-B5 -50°; C3-O4-B5-O6 151°; O4-B5-O6-H17 -8°; O4-B5-C7-N8 -12°, 19.23

## O/N=C/OB(O)c1nnsn1

- 1: H12-O1-N2-C3 -179°; N2-C3-O4-B5 -178°; C3-O4-B5-O6 0°; O4-B5-O6-H14 180°; O4-B5-C7-N8 -180°, 0.00
- 2: H12-O1-N2-C3 180°; N2-C3-O4-B5 -177°; C3-O4-B5-O6 1°; O4-B5-O6-H14 180°; O4-B5-C7-N8 1°, 3.84
- 3: H12-O1-N2-C3 176°; N2-C3-O4-B5 -46°; C3-O4-B5-O6 155°; O4-B5-O6-H14 177°; O4-B5-C7-N8 172°, 7.24
- 4: H12-O1-N2-C3 179°; N2-C3-O4-B5 174°; C3-O4-B5-O6 180°; O4-B5-O6-H14 180°; O4-B5-C7-N8 -178°, 7.68
- 5: H12-O1-N2-C3 178°; N2-C3-O4-B5 -51°; C3-O4-B5-O6 160°; O4-B5-O6-H14 -6°; O4-B5-C7-N8 156°, 13.97

## O/N=C/O[C@@H](Cc1nnno1)Oc1cnn[nH]1

- 1: H18-O1-N2-C3 175°; N2-C3-O4-C5 3°; C3-O4-C5-C6 161°; O4-C5-C6-C7 -68°; C5-C6-C7-N8 -19°; hydrogen bond N17-H···N2 2.14 Å, 0.00
- 2: H18-O1-N2-C3 178°; N2-C3-O4-C5 0°; C3-O4-C5-C6 165°; O4-C5-C6-C7 180°; C5-C6-C7-N8 77°; hydrogen bond N17-H···N2 2.14 Å, 1.19
- 3: H18-O1-N2-C3 174°; N2-C3-O4-C5 -10°; C3-O4-C5-C6 99°; O4-C5-C6-C7 -68°; C5-C6-C7-N8 100°, 2.03
- 4: H18-O1-N2-C3 179°; N2-C3-O4-C5 -5°; C3-O4-C5-C6 84°; O4-C5-C6-C7 59°; C5-C6-C7-N8 104°, 3.35
- 5: H18-O1-N2-C3 180°; N2-C3-O4-C5 1°; C3-O4-C5-C6 166°; O4-C5-C6-C7 -66°; C5-C6-C7-N8 -60°, 5.20